Electron affinities of radicals (computed, isolated molecules, 298.15 K, ±2 kJ/mol)

{"radical": "C1CCC(C[N]c2nnno2)CC1", "anion": "C1CCC(C[N-]c2nnno2)CC1", "electron_affinity_kj_per_mol": 306}